Calculated positions (nm) and forces (kJ/mol/nm, ±9), one bond to hydrogen stretched or pressed. Atoms in the order of the SMILES, hydrogens last

molecule,bond,relaxed length (nm),length (nm),"force on H, away from its neighbour (kJ/mol/nm)",energy above the relaxed shape (kJ/mol)
F/C=C\[C@H]1C[C@H]1Cc1ccccc1,C6–H19,0.1082,0.0952,6334,36.1

F/C=C\[C@H]1C[C@H]1Cc1ccccc1

atom x y z Fx Fy Fz
F1 0.3864 -0.0165 -0.0932 -3 4 0
C2 0.3201 0.0976 -0.0665 23 4 -20
C3 0.2300 0.1047 0.0307 2 -6 15
C4 0.1936 -0.0068 0.1194 -11 60 26
C5 0.1473 0.0236 0.2601 14 21 -27
C6 0.0497 -0.0318 0.1610 1413 5949 -663
C7 -0.0650 0.0526 0.1111 21 119 -43
C8 -0.1303 -0.0025 -0.0133 -5 8 57
C9 -0.2682 -0.0229 -0.0174 20 6 -8
C10 -0.3297 -0.0727 -0.1318 -26 -2 7
C11 -0.2538 -0.1030 -0.2440 15 -11 -24
C12 -0.1160 -0.0836 -0.2409 22 13 15
C13 -0.0548 -0.0339 -0.1264 -5 -26 -50
H14 0.3492 0.1786 -0.1315 -4 -7 3
H15 0.1827 0.2010 0.0440 -6 2 2
H16 0.2539 -0.0955 0.1070 -10 -2 -1
H17 0.1372 0.1282 0.2855 10 6 8
H18 0.1825 -0.0397 0.3401 -12 3 -14
H19 0.0283 -0.1240 0.1714 -1410 -6136 691
H20 -0.0303 0.1545 0.0924 -26 -11 3
H21 -0.1402 0.0601 0.1899 -3 -2 0
H22 -0.3278 0.0004 0.0699 -8 0 5
H23 -0.4368 -0.0879 -0.1330 1 1 0
H24 -0.3012 -0.1417 -0.3331 -5 -1 5
H25 -0.0561 -0.1072 -0.3278 -10 1 12
H26 0.0523 -0.0193 -0.1249 2 3 -1